Computed bond dissociation enthalpies of C=CC(C)(C)CCO (isolated molecules, 298.15 K, machine-learned potential, ±0.5 kcal/mol)

bond  radicals formed           bond dissociation enthalpy (kcal/mol)
C-C   C=C[C](C)C + [CH2]CO      71.7
C-C   C=C[C](C)CCO + [CH3]      72.5
C-C   [CH2]C(C)(C)C=C + [CH2]O  86.1
C-H   C=CC(C)(C)C[CH]O + [H]    92.8
C-O   [CH2]CC(C)(C)C=C + [OH]   93.0
C-C   [CH]=C + C[C](C)CCO       96.9
C-H   C=CC(C)(C)[CH]CO + [H]    99.4
C-H   [CH2]C(C)(C=C)CCO + [H]   102.4
O-H   C=CC(C)(C)CC[O] + [H]     104.3
C-H   C=[C]C(C)(C)CCO + [H]     106.8
C-H   [CH]=CC(C)(C)CCO + [H]    109.8